**Electron affinities of radicals, calculated (gas phase, 298.15 K, machine-learned potential, ±3 kJ/mol)**

| radical | anion | electron affinity (kJ/mol) |
| --- | --- | --- |
| CC(=O)N[C](C=O)Cc1ccc(Cl)cc1 | CC(=O)N[C-](C=O)Cc1ccc(Cl)cc1 | 207.1 |
| [CH2]C(=O)NC(C=O)Cc1ccc(Cl)cc1 | [CH2-]C(=O)NC(C=O)Cc1ccc(Cl)cc1 | 220.4 |
| CN=C([CH]C=O)OC | CN=C([CH-]C=O)OC | 243.9 |
| CC(=O)[N]C(C=O)Cc1ccc(Cl)cc1 | CC(=O)[N-]C(C=O)Cc1ccc(Cl)cc1 | 324.3 |